## Enthalpies of isomers, calculated (isolated molecules, 298.15 K)

### C6H7NO2 (±0.008 eV)

| isomer | ΔH relative to the lowest isomer listed (eV) |
| --- | --- |
| C#CC/C(=N\O)[C@H]1CO1 | 0.000 |
| C#CC/C(=N/O)[C@H]1CO1 | 0.049 |

### C15H22FN5O (±0.014 eV)

| isomer | ΔH relative to the lowest isomer listed (eV) |
| --- | --- |
| O=C(N[C@H]1CCCC[C@@H]2CNCN[C@@H]2C1)c1nnccc1F | 0.030 |
| O=C(N[C@H]1CCCC[C@H]2CNCN[C@@H]2C1)c1nnccc1F | 0.025 |
| O=C(N[C@H]1CCCC[C@H]2CNCN[C@H]2C1)c1nnccc1F | 0.000 |
| O=C(N[C@H]1CCCC[C@@H]2CNCN[C@H]2C1)c1nnccc1F | 0.222 |

### C10H17N3O4 (±0.012 eV)

| isomer | ΔH relative to the lowest isomer listed (eV) |
| --- | --- |
| O=[N+]([O-])[C@]12CCC[C@@H](/C=N/O)[C@H]1[C@H](NO)CC2 | 0.000 |
| O=[N+]([O-])[C@]12CCC[C@H](/C=N\O)[C@@H]1[C@@H](NO)CC2 | 0.146 |
| O=[N+]([O-])[C@]12CCC[C@H](/C=N\O)[C@H]1[C@@H](NO)CC2 | 0.059 |
| O=[N+]([O-])[C@]12CCC[C@H](/C=N/O)[C@H]1[C@@H](NO)CC2 | 0.013 |

### C9H11NOS (±0.02 eV)

| isomer | ΔH relative to the lowest isomer listed (eV) |
| --- | --- |
| Nc1ccc([C@H](C=O)CS)cc1 | 0.000 |
| CCO[C@H]1Cc2cccnc2S1 | 0.185 |

### C8H12O (±0.008 eV)

| isomer | ΔH relative to the lowest isomer listed (eV) |
| --- | --- |
| O=CC/C=C\CC1CC1 | 0.047 |
| O=CC/C=C/CC1CC1 | 0.000 |

### C11H18 (±0.02 eV)

| isomer | ΔH relative to the lowest isomer listed (eV) |
| --- | --- |
| C=C[C@H](C)C[C@@H](C=C)C1CC1 | 1.777 |
| C=C[C@H]1CCC[C@H]2CCC[C@@H]21 | 0.000 |
| C1CC[C@]23CCC[C@H]2C[C@@H]3C1 | 0.166 |
| C=CC[C@H]1CCC=C1C(C)C | 0.619 |
| CC/C=C/[C@H]1C[C@H]1C1CCC1 | 1.877 |
| C1CC1[C@H]1CC[C@@H](C2CC2)C1 | 1.432 |
| C=CC[C@H]1C[C@@H]2CCC[C@H]1C2 | 0.097 |
| C=C[C@H]1CCCC[C@@H]1C1CC1 | 0.912 |
| C=C(C)[C@H]1C=CCC[C@@H]1CC | 0.463 |
| C=CCCC=C=CC(C)(C)C | 1.754 |
| C1CC[C@H]2[C@H](C1)[C@@H]1CCC[C@H]21 | 0.506 |
| C=CCC[C@H](C=C)C1CCC1 | 1.693 |